Computed conformers of O=[N+]([O-])c1ccc2nc(CO)ncc2c1 (gas phase, atoms numbered as in the SMILES, hydrogens last, ±0.004 eV)

conformer: shape | relative energy (eV)
- 1: O1-N2-C4-C5 -1°; N8-C9-C10-O11 -1°; C9-C10-O11-H20 2°; hydrogen bond O11-H···N8 2.04 Å | 0.000
- 2: O1-N2-C4-C5 179°; N8-C9-C10-O11 180°; C9-C10-O11-H20 0°; hydrogen bond O11-H···N12 2.02 Å | 0.050
- 3: O1-N2-C4-C5 2°; N8-C9-C10-O11 -110°; C9-C10-O11-H20 -162° | 0.223